# Bond lengths and angles of C[C@H](CC1CC1)C(=O)O (computed, gas phase, atoms numbered as in the SMILES, hydrogens last)

bond: length (Å)
- C1-C2: 1.528
- C2-C3: 1.528
- C3-C4: 1.505
- C4-C5: 1.500
- C5-C6: 1.505
- C2-C7: 1.509
- C7=O8: 1.204
- C7-O9: 1.349
- C6-C4: 1.505

angle: value (degrees)
- C1-C2-C3: 111.4
- C1-C2-C7: 108.3
- C3-C2-C7: 109.8
- C2-C3-C4: 113.2
- C3-C4-C5: 119.6
- C3-C4-C6: 119.9
- C5-C4-C6: 60.1
- C4-C5-C6: 60.1
- C5-C6-C4: 59.8
- C2-C7-O8: 124.9
- C2-C7-O9: 112.8
- O8-C7-O9: 122.3